Conformers, computed (isolated molecules, atoms numbered as in the SMILES, hydrogens last, ±0.1 kcal/mol):

O=NO/C=C/Cc1ccccc1:

| conformer | shape | energy above the lowest (kcal/mol) |
| --- | --- | --- |
| 1 | O1-N2-O3-C4 -180°; N2-O3-C4-C5 -180°; C4-C5-C6-C7 0°; C5-C6-C7-C8 -89° | 0.00 |
| 2 | O1-N2-O3-C4 180°; N2-O3-C4-C5 -179°; C4-C5-C6-C7 119°; C5-C6-C7-C8 124° | 0.28 |
| 3 | O1-N2-O3-C4 -174°; N2-O3-C4-C5 47°; C4-C5-C6-C7 -2°; C5-C6-C7-C8 89° | 1.70 |

O=P(O)(O)/C=C\Br:

| conformer | shape | energy above the lowest (kcal/mol) |
| --- | --- | --- |
| 1 | O1-P2-O3-H8 35°; O1-P2-O4-H9 36°; O1-P2-C5-C6 -68° | 0.00 |
| 2 | O1-P2-O3-H8 -13°; O1-P2-O4-H9 178°; O1-P2-C5-C6 172° | 0.74 |
| 3 | O1-P2-O3-H8 47°; O1-P2-O4-H9 22°; O1-P2-C5-C6 -173° | 1.12 |
| 4 | O1-P2-O3-H8 -172°; O1-P2-O4-H9 24°; O1-P2-C5-C6 -64° | 2.58 |

O=S(=O)(O)O/C=C/Cl:

| conformer | shape | energy above the lowest (kcal/mol) |
| --- | --- | --- |
| 1 | O1-S2-O4-H9 27°; O1-S2-O5-C6 172°; S2-O5-C6-C7 147° | 0.00 |
| 2 | O1-S2-O4-H9 29°; O1-S2-O5-C6 -180°; S2-O5-C6-C7 2° | 1.50 |
| 3 | O1-S2-O4-H9 25°; O1-S2-O5-C6 68°; S2-O5-C6-C7 1° | 2.48 |

O=S(=O)(O)O/C=C\Cl:

| conformer | shape | energy above the lowest (kcal/mol) |
| --- | --- | --- |
| 1 | O1-S2-O4-H9 -31°; O1-S2-O5-C6 -172°; S2-O5-C6-C7 -147° | 0.00 |
| 2 | O1-S2-O4-H9 167°; O1-S2-O5-C6 38°; S2-O5-C6-C7 154° | 0.02 |
| 3 | O1-S2-O4-H9 159°; O1-S2-O5-C6 -53°; S2-O5-C6-C7 -153° | 1.67 |
| 4 | O1-S2-O4-H9 -49°; O1-S2-O5-C6 5°; S2-O5-C6-C7 86° | 2.13 |

O=[N+]([O-])/C=C/B(O)O:

| conformer | shape | energy above the lowest (kcal/mol) |
| --- | --- | --- |
| 1 | O1-N2-C4-C5 1°; C4-C5-B6-O7 2°; C5-B6-O7-H11 -180°; C5-B6-O8-H12 0° | 0.00 |
| 2 | O1-N2-C4-C5 -180°; C4-C5-B6-O7 -162°; C5-B6-O7-H11 180°; C5-B6-O8-H12 4° | 1.25 |
| 3 | O1-N2-C4-C5 0°; C4-C5-B6-O7 2°; C5-B6-O7-H11 -180°; C5-B6-O8-H12 180° | 2.11 |

O=[N+]([O-])/C=C\B(O)O:

| conformer | shape | energy above the lowest (kcal/mol) |
| --- | --- | --- |
| 1 | O1-N2-C4-C5 179°; C4-C5-B6-O7 -179°; C5-B6-O7-H11 180°; C5-B6-O8-H12 0°; hydrogen bond O8-H···O3 1.79 Å | 0.00 |
| 2 | O1-N2-C4-C5 2°; C4-C5-B6-O7 97°; C5-B6-O7-H11 178°; C5-B6-O8-H12 13° | 1.71 |
| 3 | O1-N2-C4-C5 1°; C4-C5-B6-O7 94°; C5-B6-O7-H11 179°; C5-B6-O8-H12 -179° | 3.93 |